# Conformers, computed (isolated molecules, atoms numbered as in the SMILES, hydrogens last, ±0.1 kcal/mol)

## C[S@](=O)C[C@@H](Br)c1ccc(F)cc1

conformer	shape	energy above the lowest (kcal/mol)
1	C1-S2-C4-C5 85°; S2-C4-C5-Br6 163°; C4-C5-C7-C8 -61°	0.00
2	C1-S2-C4-C5 167°; S2-C4-C5-Br6 67°; C4-C5-C7-C8 -60°	0.06
3	C1-S2-C4-C5 -62°; S2-C4-C5-Br6 -176°; C4-C5-C7-C8 128°	1.75
4	C1-S2-C4-C5 -169°; S2-C4-C5-Br6 174°; C4-C5-C7-C8 -57°	1.96

## C[S@](=O)C[C@H](Br)c1ccc([N+](=O)[O-])cc1

conformer	shape	energy above the lowest (kcal/mol)
1	C1-S2-C4-C5 165°; S2-C4-C5-Br6 -175°; C4-C5-C7-C8 -109°; C9-C10-N11-O12 -1°	0.00
2	C1-S2-C4-C5 73°; S2-C4-C5-Br6 -97°; C4-C5-C7-C8 58°; C9-C10-N11-O12 179°	2.19
3	C1-S2-C4-C5 -93°; S2-C4-C5-Br6 -168°; C4-C5-C7-C8 -113°; C9-C10-N11-O12 -1°	2.75
4	C1-S2-C4-C5 80°; S2-C4-C5-Br6 -145°; C4-C5-C7-C8 -112°; C9-C10-N11-O12 0°	2.87
5	C1-S2-C4-C5 -170°; S2-C4-C5-Br6 65°; C4-C5-C7-C8 -97°; C9-C10-N11-O12 179°	3.98

## C[S@](=O)C[C@@H](Br)c1ccc([N+](=O)[O-])cc1

conformer	shape	energy above the lowest (kcal/mol)
1	C1-S2-C4-C5 87°; S2-C4-C5-Br6 164°; C4-C5-C7-C8 -64°; C9-C10-N11-O12 -179°	0.00
2	C1-S2-C4-C5 168°; S2-C4-C5-Br6 66°; C4-C5-C7-C8 121°; C9-C10-N11-O12 -179°	0.00
3	C1-S2-C4-C5 -173°; S2-C4-C5-Br6 174°; C4-C5-C7-C8 -58°; C9-C10-N11-O12 -180°	1.55

## C[S@](=O)C[C@H](Cl)Br

conformer	shape	energy above the lowest (kcal/mol)
1	C1-S2-C4-C5 168°; S2-C4-C5-Cl6 -171°	0.00
2	C1-S2-C4-C5 76°; S2-C4-C5-Cl6 -86°	1.25
3	C1-S2-C4-C5 -56°; S2-C4-C5-Cl6 -53°	1.95
4	C1-S2-C4-C5 -104°; S2-C4-C5-Cl6 63°	3.02
5	C1-S2-C4-C5 -162°; S2-C4-C5-Cl6 -63°	3.07

13
C[S@](=O)C[C@H](Cl)Br conformer 1, 0.00 kcal/mol
C 0.1782 -0.8048 1.9662
S -0.8474 0.1131 0.8128
O -1.8374 -0.8386 0.2558
C 0.4388 0.2536 -0.4631
C -0.1858 0.7336 -1.7509
Cl 0.9906 0.6234 -3.0680
Br -0.8375 2.5496 -1.5739
H -0.4468 -1.0316 2.8258
H 0.5104 -1.7250 1.4900
H 1.0217 -0.1877 2.2717
H 1.2221 0.9313 -0.1248
H 0.8397 -0.7491 -0.6216
H -1.0467 0.1323 -2.0200

13
C[S@](=O)C[C@H](Cl)Br conformer 2, 1.25 kcal/mol
C 1.4642 -0.8602 0.8837
S 0.7204 0.7689 0.9970
O -0.3835 0.6699 1.9832
C -0.0877 0.8925 -0.6373
C -1.3550 0.0766 -0.7338
Cl -1.0388 -1.6047 -1.1926
Br -2.5612 0.8822 -2.0268
H 0.6884 -1.6166 0.8295
H 2.0460 -0.9776 1.7945
H 2.1180 -0.9029 0.0145
H 0.6224 0.6563 -1.4279
H -0.3479 1.9484 -0.6966
H -1.8853 0.0671 0.2129

13
C[S@](=O)C[C@H](Cl)Br conformer 3, 1.95 kcal/mol
C 1.6113 0.1446 0.6860
S 0.0166 0.7104 1.2928
O -0.2086 0.0245 2.5847
C -1.0175 -0.2254 0.1128
C -0.7302 0.0139 -1.3462
Cl -0.7728 1.7385 -1.7430
Br -2.0116 -0.9667 -2.4274
H 2.3396 0.4823 1.4189
H 1.6166 -0.9430 0.6324
H 1.8272 0.6003 -0.2792
H -0.8678 -1.2756 0.3667
H -2.0413 0.0560 0.3549
H 0.2386 -0.3599 -1.6534

13
C[S@](=O)C[C@H](Cl)Br conformer 4, 3.02 kcal/mol
C -1.2162 1.4335 0.4250
S -1.0383 0.0684 -0.7292
O -2.2700 -0.7439 -0.6021
C 0.2412 -0.8530 0.2062
C 1.6391 -0.7350 -0.3511
Cl 2.2311 0.9373 -0.2930
Br 1.7313 -1.4265 -2.1584
H -1.5307 1.0342 1.3875
H -1.9891 2.0799 0.0174
H -0.2726 1.9691 0.5017
H -0.0954 -1.8860 0.1246
H 0.2283 -0.5469 1.2523
H 2.3413 -1.3310 0.2193

## C[S@](=O)C[C@@H](Cl)Br

conformer	shape	energy above the lowest (kcal/mol)
1	C1-S2-C4-C5 169°; S2-C4-C5-Cl6 67°	0.00
2	C1-S2-C4-C5 79°; S2-C4-C5-Cl6 148°	1.89
3	C1-S2-C4-C5 -106°; S2-C4-C5-Cl6 65°	2.14
4	C1-S2-C4-C5 -55°; S2-C4-C5-Cl6 -176°	2.26
5	C1-S2-C4-C5 -111°; S2-C4-C5-Cl6 -60°	3.21

13
C[S@](=O)C[C@@H](Cl)Br conformer 1, 0.00 kcal/mol
C 0.5979 -0.8230 1.8773
S 1.1394 -0.0102 0.3706
O 1.2991 1.4295 0.6841
C -0.4749 -0.1341 -0.4600
C -0.4549 0.7235 -1.7011
Cl 0.6728 0.0842 -2.9024
Br -2.2462 0.8351 -2.4369
H 1.4474 -0.8239 2.5550
H -0.2251 -0.2557 2.3073
H 0.3009 -1.8459 1.6514
H -0.6835 -1.1752 -0.7046
H -1.2192 0.2554 0.2351
H -0.1535 1.7403 -1.4759

13
C[S@](=O)C[C@@H](Cl)Br conformer 2, 1.89 kcal/mol
C 0.9689 1.3533 0.9364
S -0.6541 1.2742 0.1760
O -1.5839 0.7327 1.1973
C -0.4018 -0.0756 -1.0289
C -0.4613 -1.4494 -0.3982
Cl -1.1088 -2.6283 -1.5522
Br 1.2784 -2.0470 0.2218
H 1.1741 0.4344 1.4765
H 1.7193 1.5356 0.1690
H 0.9260 2.1959 1.6222
H -1.2584 0.0284 -1.6945
H 0.5107 0.0923 -1.5981
H -1.1091 -1.4463 0.4728

13
C[S@](=O)C[C@@H](Cl)Br conformer 3, 2.14 kcal/mol
C -1.7749 -0.5719 -0.5512
S -0.3594 0.2872 -1.2431
O 0.0306 -0.4611 -2.4591
C 0.8565 -0.1959 0.0449
C 1.1866 0.9493 0.9669
Cl -0.2235 1.4517 1.9165
Br 2.6444 0.4474 2.1434
H -2.6094 -0.3898 -1.2231
H -1.5411 -1.6345 -0.5208
H -1.9892 -0.1804 0.4403
H 0.5139 -1.0683 0.5984
H 1.7364 -0.4587 -0.5414
H 1.5290 1.8252 0.4282

13
C[S@](=O)C[C@@H](Cl)Br conformer 4, 2.26 kcal/mol
C 0.6000 -0.8352 -1.4104
S -1.0663 -0.6611 -0.7577
O -1.8568 0.0216 -1.8060
C -0.6987 0.6603 0.4460
C 0.3980 0.3785 1.4406
Cl 0.5323 1.7239 2.5848
Br 0.0801 -1.2854 2.3866
H 0.9809 0.1421 -1.7025
H 1.2418 -1.3196 -0.6758
H 0.5047 -1.4722 -2.2861
H -0.4458 1.5342 -0.1573
H -1.6409 0.8454 0.9598
H 1.3707 0.2675 0.9780

## CS[C@H](Br)CBr

conformer	shape	energy above the lowest (kcal/mol)
1	C1-S2-C3-Br4 71°; S2-C3-C5-Br6 -60°	0.00
2	C1-S2-C3-Br4 -66°; S2-C3-C5-Br6 -69°	0.05
3	C1-S2-C3-Br4 -65°; S2-C3-C5-Br6 -170°	0.74
4	C1-S2-C3-Br4 64°; S2-C3-C5-Br6 -167°	0.87
5	C1-S2-C3-Br4 -69°; S2-C3-C5-Br6 57°	1.29

12
CS[C@H](Br)CBr conformer 1, 0.00 kcal/mol
C 1.2751 -1.2904 -0.0001
S 0.7590 -0.2762 1.3917
C -0.7506 0.4175 0.7555
Br -2.1995 -0.9253 0.6078
C -0.6923 1.0696 -0.6083
Br 0.5543 2.5576 -0.6263
H 1.6274 -0.6797 -0.8280
H 2.0965 -1.9037 0.3609
H 0.4600 -1.9394 -0.3144
H -1.1023 1.1159 1.5090
H -0.3669 0.3744 -1.3742
H -1.6604 1.4795 -0.8736

12
CS[C@H](Br)CBr conformer 2, 0.05 kcal/mol
C -1.5125 -0.8417 -1.3227
S -0.9811 0.6279 -0.4352
C 0.4602 -0.0294 0.3774
Br 0.0081 -1.4086 1.7227
C 1.2137 1.0436 1.1287
Br 2.0384 2.3040 -0.0996
H -2.4024 -0.5587 -1.8791
H -0.7444 -1.1696 -2.0194
H -1.7584 -1.6383 -0.6253
H 1.1018 -0.5510 -0.3277
H 0.5533 1.6115 1.7765
H 2.0232 0.6103 1.7037

12
CS[C@H](Br)CBr conformer 3, 0.74 kcal/mol
C 0.6925 1.8998 -0.8867
S -0.7576 1.0000 -0.3208
C 0.0247 -0.5260 0.1968
Br 0.8213 -1.5062 -1.3032
C -1.0234 -1.3742 0.8803
Br -0.2535 -2.9195 1.7547
H 1.1544 1.3794 -1.7217
H 0.3411 2.8750 -1.2139
H 1.4065 2.0278 -0.0765
H 0.8609 -0.3167 0.8584
H -1.5095 -0.7971 1.6619
H -1.7574 -1.7423 0.1709

12
CS[C@H](Br)CBr conformer 4, 0.87 kcal/mol
C 1.7303 -0.2663 0.7274
S 0.8961 -1.2241 -0.5484
C -0.4667 -0.1428 -0.9762
Br 0.1318 1.5540 -1.7496
C -1.3931 0.1131 0.1913
Br -3.0572 0.9405 -0.3653
H 1.1505 -0.2144 1.6449
H 2.6621 -0.7893 0.9278
H 1.9535 0.7315 0.3561
H -0.9935 -0.6479 -1.7814
H -1.6658 -0.8325 0.6501
H -0.9481 0.7783 0.9234